Enthalpies of isomers, calculated (isolated molecules, 298.15 K):

C14H21N7OS (±0.014 eV)

isomer	ΔH relative to the lowest isomer listed (eV)
NC[C@@]1([C@@H](O)c2nn[nH]c2S)CC[C@@H]1CCCc1ncncn1	0.067
NC[C@@]1([C@H](O)c2nn[nH]c2S)CC[C@H]1CCCc1ncncn1	0.019
NC[C@@]1([C@H](O)c2nn[nH]c2S)CC[C@@H]1CCCc1ncncn1	0.004
NC[C@@]1([C@@H](O)c2nn[nH]c2S)CC[C@H]1CCCc1ncncn1	0.000

C6H11F3S (±0.02 eV)

isomer	ΔH relative to the lowest isomer listed (eV)
CSC[C@@H](C)CC(F)(F)F	0.054
CSC(C)(C)CC(F)(F)F	0.032
CSCC[C@@H](C)C(F)(F)F	0.000

C14H13BClNO7 (±0.015 eV)

isomer	ΔH relative to the lowest isomer listed (eV)
O=C(Oc1nc2ccccc2o1)[C@@H]1OO[C@@H]2CC[C@@](Cl)(B(O)O)[C@H]21	0.656
O=C(Oc1nc2ccccc2o1)[C@@H]1OO[C@@H]2CC[C@](Cl)(B(O)O)[C@H]21	0.598
O=C(Oc1nc2ccccc2o1)[C@@H]1OO[C@@H]2CC[C@@](Cl)(B(O)O)[C@@H]21	0.072
O=C(Oc1nc2ccccc2o1)[C@@H]1OO[C@@H]2CC[C@](Cl)(B(O)O)[C@@H]21	0.000

C5H7F3O2 (±0.009 eV)

isomer	ΔH relative to the lowest isomer listed (eV)
C/C=C(/O)COC(F)(F)F	0.097
C/C=C(\O)COC(F)(F)F	0.000

C9H18O2 (±0.02 eV)

isomer	ΔH relative to the lowest isomer listed (eV)
COC[C@@H]1CC[C@@H](CCO)C1	0.622
COC[C@H]1CC[C@H](CO)CC1	0.546
OCC[C@H]1CC[C@H](CO)CC1	0.000

C10H13NO2 (±0.01 eV)

isomer	ΔH relative to the lowest isomer listed (eV)
COc1ccc([C@@H](O)/C=C/N)cc1	0.021
COc1ccc([C@@H](O)/C=C\N)cc1	0.000

C6H13ClN2O (±0.02 eV)

isomer	ΔH relative to the lowest isomer listed (eV)
CN(C)CC(=N)OCCCl	1.585
CN(C)COC(=N)CCCl	1.435
CN(C)CN(C=O)CCCl	1.141
CC(=O)NC[C@@H](Cl)N(C)C	0.538
CC(=O)N[C@@H](CN)CCCl	0.278
CC(C)CNC(=O)NCCl	0.000

C8H9F3O2S (±0.01 eV)

isomer	ΔH relative to the lowest isomer listed (eV)
CS(=O)(=O)/C=C/C=C\C=C/C(F)(F)F	0.166
CS(=O)(=O)/C=C/C=C/C=C\C(F)(F)F	0.121
CS(=O)(=O)/C=C/C=C\C=C\C(F)(F)F	0.075
CS(=O)(=O)/C=C/C=C/C=C/C(F)(F)F	0.000